Calculated geometry of NC(=O)Oc1ccnc2cncnc12, C8H6N4O2 (gas phase, Å, at the energy minimum)

Rotational constants (GHz): 1.171, 0.639, 0.450

20
NC(=O)Oc1ccnc2cncnc12
O -0.2746 -1.1802 1.5016
O 1.6102 -0.0069 1.9916
N -0.6177 2.6913 -1.6469
H -0.1071 1.7983 -3.4339
C -0.0469 0.3754 -1.8109
N 0.3124 -0.6618 -2.6135
C 0.5641 -0.4750 2.3399
N -0.6333 1.3343 0.3287
N 0.0505 -0.4898 3.5918
C -0.2461 0.2740 -0.4245
H -0.9302 -0.6665 3.6998
C -0.2535 1.6593 -2.3695
H 0.5010 0.1112 4.2551
C -0.7931 2.4629 -0.3174
C 0.3096 -2.0466 -0.6330
H 0.7571 -2.6522 -2.6573
C -0.0411 -0.9984 0.1654
H -1.1007 3.3209 0.2645
C 0.4732 -1.8228 -2.0220
H 0.4662 -3.0274 -0.2097